Computed geometry (gas phase, Å, at the energy minimum)

CNC(NC)(c1cnc(O)c(/C=N/O)c1Br)C(C)(C)C, C13H21BrN4O2

Rotational constants (GHz): 0.428, 0.210, 0.176

41
CNC(NC)(c1cnc(O)c(/C=N/O)c1Br)C(C)(C)C
H -3.0739 2.2802 -0.1783
C 2.2522 -2.1936 -0.3963
H 1.2627 1.9961 1.4171
H -3.0550 -0.8328 -2.0927
H -4.0646 1.0979 -1.0451
H -1.4744 -1.4545 -1.6408
H -1.6003 -0.0487 -2.7133
H -1.9454 -1.2076 0.8372
C -3.0638 1.5227 -0.9588
H 4.0487 -4.7118 3.0407
H -0.8970 2.5923 -1.5154
C -2.0333 -0.5419 -1.8453
H 1.8998 -2.2508 3.0563
C -2.0729 0.3973 -0.6392
C 0.8277 -0.8080 0.9609
H 0.6561 -0.1405 -2.2969
H 0.1238 3.0335 2.2804
H 1.1367 3.3814 -1.6864
N 3.1043 -3.5019 1.9861
C 0.9644 -0.6076 -1.3739
H -2.8159 0.2210 1.4207
H 1.5595 1.9092 -2.5570
N -0.8084 1.8762 0.8400
H -2.8342 1.9958 -1.9135
C 0.3935 -0.1317 -0.1796
C -0.6474 1.0085 -0.3223
H 1.7648 1.9920 -0.8161
O 3.4239 -4.0104 3.2407
H -3.5667 -0.8529 0.2571
H -1.2105 1.3622 1.6056
C 0.3585 2.6078 1.3070
H 3.3778 -3.5543 0.2754
H 0.5839 3.4316 0.6338
C -2.6179 -0.4006 0.5474
C 1.7764 -1.8494 0.8900
C 1.1176 2.2931 -1.6361
O 3.1453 -3.1606 -0.5895
N -0.2610 1.8112 -1.4848
C 2.2565 -2.5442 2.0772
Br 0.1626 -0.4198 2.7083
N 1.8457 -1.5866 -1.5005

CNC(NC)(c1cnc(O)c(/C=N\O)c1Br)C(C)(C)C, C13H21BrN4O2

Rotational constants (GHz): 0.432, 0.229, 0.193

41
CNC(NC)(c1cnc(O)c(/C=N\O)c1Br)C(C)(C)C
H -1.0450 3.4486 -1.1437
H 1.1010 2.7156 -1.9854
N 1.3422 0.4025 1.3232
H -1.1028 2.6337 2.6838
C -0.4266 -0.4825 -0.2589
H -1.2848 1.2107 3.6896
H -1.6266 1.8018 -1.3430
H 0.2354 3.4987 1.4326
Br 2.2325 -1.4552 -1.0370
H -1.1866 -0.1547 2.0051
C -0.2713 -2.4242 -1.7317
C -1.1660 2.4910 -0.6358
C 0.4517 -3.4815 -2.4716
C 0.3354 -1.4292 -0.9674
C -1.6652 -2.4025 -1.8092
O 0.9619 -4.4762 -0.5635
H 0.3272 1.6820 3.1180
C 0.2063 2.0026 -0.1715
H 1.8164 2.8183 1.0625
N -2.4258 -1.5243 -1.1899
C 0.8687 3.1310 0.6314
H -3.2161 -3.1611 -2.4997
H 1.0552 3.9664 -0.0452
H 1.4342 -5.2773 -0.3255
H 0.9737 -1.6923 1.6570
N -0.9812 0.7811 1.6847
H 2.1003 1.5249 -1.1701
H -1.8447 2.6274 0.2042
O -2.2705 -3.3384 -2.5656
C -0.7296 1.6249 2.8498
N 1.0373 -4.4924 -1.9575
H 0.4547 -3.4680 -3.5535
H 0.6683 1.0120 -2.0701
H 0.8503 -0.6363 3.0747
C 0.0722 0.6694 0.6652
H -2.4562 0.0839 0.0754
H 2.4260 -1.0064 2.3916
C 1.0714 1.7853 -1.4174
C -1.8095 -0.6126 -0.4341
H 2.0980 0.4025 0.6577
C 1.3884 -0.7992 2.1406

CNC(NC)c1nonc1C=O, C6H10N4O2

Rotational constants (GHz): 1.216, 0.749, 0.664

22
CNC(NC)c1nonc1C=O
H -1.7999 1.3061 -1.1291
C -0.9188 -0.6156 0.5873
N 1.3984 -0.9178 0.1213
N 0.2833 0.7732 -1.0789
C -1.1373 0.1852 1.7535
O -2.5908 -1.3673 1.7031
H -0.1786 -1.2192 -1.2877
H 1.2590 -1.7812 0.6298
O 0.3391 2.0437 1.6892
H -0.7176 2.2151 -2.1940
C 2.4671 -1.1003 -0.8574
H 3.3442 -1.4882 -0.3455
H 2.1922 -1.7911 -1.6631
H -1.1429 0.5515 -2.5856
C 0.1385 -0.5334 -0.4881
C -0.9104 1.2338 -1.7684
C -0.4868 1.3981 2.2887
H -0.8364 1.6849 3.2903
N -1.8186 -1.5561 0.5766
N -2.1577 -0.3016 2.4109
H 2.7159 -0.1425 -1.3019
H 0.5582 1.4229 -0.3510

CN[C@@H](N[C@@H]1CCO[C@@H](C(N)=O)C1)n1cccn1, C11H19N5O2

Rotational constants (GHz): 0.620, 0.317, 0.264

37
CN[C@@H](N[C@@H]1CCO[C@@H](C(N)=O)C1)n1cccn1
H 2.1542 -2.1912 -1.2735
N 1.8162 1.4679 2.6681
C -1.2087 3.0101 -0.1141
H 1.6414 -1.5721 2.9791
C 2.2547 -1.2630 -0.7047
C -1.0102 2.9794 -1.5070
H 0.6811 -2.5378 1.0128
H 2.6900 -0.5194 -1.3699
C -1.4191 -0.4815 -1.0641
N -1.0757 1.7406 -1.9876
N -0.1012 -1.0216 -1.2998
H -0.2036 -2.0071 -1.5094
H -4.0686 -0.8531 -1.1358
H 4.1965 -1.3376 0.2825
H -1.5772 1.2174 1.1856
H 2.7096 1.3713 2.2225
C 0.9767 0.4178 2.6961
C 3.1489 -1.5148 0.5109
O -0.1580 0.4602 3.1419
H -1.8261 -0.5159 -2.9994
C 0.8727 -0.7956 -0.2463
H 0.9150 0.2847 -0.0883
O 2.8256 -0.6261 1.5746
H -1.2180 3.8631 0.5396
H -0.4408 -1.2534 1.4519
H -3.7155 0.6616 -1.9861
C 1.5403 -0.8857 2.1320
H -4.1902 -0.7877 -2.8907
C 0.5685 -1.4545 1.0985
C -3.6246 -0.4276 -2.0353
N -2.2470 -0.8857 -2.1548
H -1.8871 -0.8173 -0.1300
H 1.4895 2.3560 2.9993
C -1.4092 1.6911 0.2321
H 3.0538 -2.5463 0.8618
H -0.8326 3.8003 -2.1805
N -1.3213 0.9735 -0.9121